## Bond dissociation enthalpies (calculated, isolated molecules, 298.15 K, ±1.8 kJ/mol)

### C=C(B(O)O)C1CC1

| bond | radicals formed | bond dissociation enthalpy (kJ/mol) |
| --- | --- | --- |
| C-B | C=[C]C1CC1 + O[B]O | 466 |
| B-O | C=C([B]O)C1CC1 + [OH] | 621 |
| C-C | C=[C]B(O)O + [CH]1CC1 | 429 |
| C-H | [CH]=C(B(O)O)C1CC1 + [H] | 460 |
| O-H | C=C(B([O])O)C1CC1 + [H] | 479 |
| C-H | C=C(B(O)O)[C]1CC1 + [H] | 394 |
| C-H | C=C(B(O)O)C1[CH]C1 + [H] | 454 |

### C=C(Br)C1CC1

| bond | radicals formed | bond dissociation enthalpy (kJ/mol) |
| --- | --- | --- |
| C-Br | C=[C]C1CC1 + [Br] | 326 |
| C-C | C=[C]Br + [CH]1CC1 | 458 |
| C-H | [CH]=C(Br)C1CC1 + [H] | 461 |
| C-H | C=C(Br)[C]1CC1 + [H] | 403 |
| C-H | C=C(Br)C1[CH]C1 + [H] | 456 |